Relaxed molecules: computed positions (Å); atoms in the order of the SMILES, hydrogens last

atom	x (Å)	y (Å)	z (Å)
C1	-2.487	-0.187	-0.201
S2	-1.337	0.588	0.894
O3	-0.675	1.639	0.174
O4	-2.011	0.857	2.128
C5	-0.150	-0.723	1.255
N6	0.792	-1.137	0.524
C7	1.104	-0.589	-0.775
Si8	2.597	0.565	-0.607
H9	-1.969	-0.507	-1.100
H10	-2.953	-1.024	0.311
H11	-3.227	0.575	-0.437
H12	-0.316	-1.150	2.240
H13	1.409	-1.417	-1.415
H14	0.294	-0.037	-1.254
H15	2.831	1.182	-1.927
H16	2.321	1.592	0.408
H17	3.776	-0.229	-0.218

SMILES: CS(=O)(=O)/C=N\C[SiH3]


atom	x (Å)	y (Å)	z (Å)
C1	1.753	-2.373	-1.485
C2	0.591	-2.691	-1.485
C3	-0.834	-3.020	-1.492
C4	-1.702	-1.771	-1.676
C5	-1.617	-0.887	-0.449
O6	-1.985	-1.288	0.643
N7	-1.111	0.353	-0.654
C8	-0.941	1.316	0.413
C9	0.488	1.419	0.960
C10	0.487	2.509	2.028
C11	1.451	1.799	-0.161
C12	0.916	0.090	1.577
H13	2.783	-2.114	-1.473
H14	-1.035	-3.730	-2.294
H15	-1.104	-3.496	-0.551
H16	-2.744	-2.076	-1.777
H17	-1.408	-1.241	-2.581
H18	-0.772	0.576	-1.572
H19	-1.618	1.017	1.213
H20	-1.255	2.296	0.045
H21	1.481	2.622	2.459
H22	-0.205	2.263	2.835
H23	0.190	3.472	1.607
H24	1.502	1.016	-0.919
H25	2.459	1.941	0.234
H26	1.148	2.732	-0.642
H27	0.235	-0.205	2.375
H28	0.925	-0.705	0.833
H29	1.921	0.178	1.992

SMILES: C#CCCC(=O)NCC(C)(C)C


atom	x (Å)	y (Å)	z (Å)
O1	-0.703	-0.919	-3.360
C2	0.264	-0.319	-3.748
S3	0.362	0.434	-5.359
C4	1.533	-0.160	-2.939
C5	1.291	-0.474	-1.476
C6	0.396	0.562	-0.832
O7	0.061	1.559	-1.434
C8	-0.060	0.341	0.578
C9	0.365	-0.752	1.332
C10	-0.070	-0.916	2.641
C11	-0.936	0.028	3.166
N12	-1.403	-0.139	4.552
O13	-0.986	-1.104	5.175
O14	-2.176	0.697	4.991
C15	-1.381	1.124	2.441
C16	-0.933	1.275	1.139
H17	-0.849	0.004	-5.728
H18	1.911	0.854	-3.068
H19	2.272	-0.843	-3.360
H20	2.236	-0.504	-0.930
H21	0.828	-1.456	-1.372
H22	1.038	-1.483	0.909
H23	0.244	-1.749	3.248
H24	-2.057	1.829	2.898
H25	-1.249	2.113	0.536

SMILES: O=C(S)CCC(=O)c1ccc([N+](=O)[O-])cc1


atom	x (Å)	y (Å)	z (Å)
C1	1.741	-2.861	0.183
O2	1.140	-1.976	-0.742
O3	1.413	-0.643	-0.202
C4	0.365	0.156	-0.675
C5	0.664	1.614	-0.353
C6	-0.712	2.303	-0.329
C7	-1.768	1.172	-0.294
C8	-1.009	-0.123	-0.041
N9	-0.818	-0.373	1.423
O10	-0.830	-1.533	1.798
O11	-0.634	0.596	2.147
H12	2.809	-2.664	0.262
H13	1.578	-3.849	-0.241
H14	1.262	-2.784	1.157
H15	0.248	0.005	-1.752
H16	1.348	2.043	-1.081
H17	1.136	1.659	0.627
H18	-0.856	2.928	-1.208
H19	-0.801	2.940	0.547
H20	-2.541	1.335	0.451
H21	-2.259	1.076	-1.262
H22	-1.476	-1.024	-0.419

SMILES: COO[C@@H]1CCC[C@@H]1[N+](=O)[O-]


atom	x (Å)	y (Å)	z (Å)
C1	2.194	1.439	-0.093
C2	2.055	0.125	0.065
C3	0.951	-0.508	0.865
C4	-0.001	-1.250	-0.051
O5	-0.032	-2.454	-0.127
C6	-0.925	-0.392	-0.914
C7	-1.995	0.250	-0.055
O8	-1.779	1.162	0.701
S9	-3.589	-0.506	-0.252
H10	1.507	2.135	0.372
H11	3.001	1.850	-0.682
H12	2.753	-0.553	-0.412
H13	1.349	-1.233	1.572
H14	0.398	0.267	1.397
H15	-0.347	0.415	-1.364
H16	-1.360	-1.028	-1.681
H17	-4.177	0.282	0.657

SMILES: C=CCC(=O)CC(=O)S


atom	x (Å)	y (Å)	z (Å)
C1	1.852	0.306	3.460
C2	2.484	-0.011	2.485
C3	3.235	-0.395	1.293
C4	2.411	-0.475	0.039
C5	1.098	-0.227	-0.043
C6	0.375	-0.324	-1.295
C7	-0.944	-0.095	-1.487
C8	-1.871	0.289	-0.444
C9	-3.194	0.521	-0.590
C10	-3.934	0.420	-1.849
O11	-5.127	0.639	-1.928
H12	1.306	0.587	4.327
H13	4.051	0.316	1.141
H14	3.714	-1.362	1.468
H15	2.955	-0.757	-0.856
H16	0.568	0.053	0.858
H17	0.966	-0.606	-2.159
H18	-1.325	-0.211	-2.492
H19	-1.462	0.402	0.551
H20	-3.790	0.804	0.267
H21	-3.370	0.132	-2.749

SMILES: C#CC/C=C/C=C\C=C/C=O


atom	x (Å)	y (Å)	z (Å)
C1	-3.091	-0.376	0.290
C2	-1.711	-0.079	0.663
C3	-0.580	0.181	0.995
C4	0.802	0.496	1.365
O5	1.746	-0.241	0.575
P6	1.831	0.127	-0.969
O7	1.785	1.558	-1.228
O8	0.742	-0.772	-1.665
O9	3.128	-0.628	-1.431
H10	-3.292	-0.066	-0.733
H11	-3.294	-1.442	0.377
H12	-3.776	0.156	0.946
H13	0.993	0.206	2.394
H14	0.988	1.562	1.244
H15	-0.113	-0.678	-1.229
H16	3.842	-0.004	-1.592

SMILES: CC#CCOP(=O)(O)O


atom	x (Å)	y (Å)	z (Å)
C1	-3.429	-2.333	1.210
C2	-1.944	-2.531	1.331
O3	-1.452	-3.104	2.284
C4	-1.100	-1.976	0.207
C5	0.379	-1.892	0.577
O6	0.917	-3.183	0.816
C7	1.179	-1.314	-0.547
C8	1.308	-0.025	-0.892
C9	0.665	1.093	-0.174
O10	-0.188	0.920	0.688
C11	1.078	2.458	-0.533
C12	2.013	2.899	-1.443
C13	2.102	4.309	-1.490
C14	1.234	4.907	-0.614
S15	0.312	3.773	0.265
H16	-3.652	-1.272	1.330
H17	-3.771	-2.624	0.218
H18	-3.948	-2.905	1.973
H19	-1.225	-2.633	-0.659
H20	-1.478	-0.992	-0.066
H21	0.473	-1.263	1.465
H22	0.414	-3.534	1.559
H23	1.706	-2.059	-1.132
H24	1.934	0.220	-1.737
H25	2.614	2.240	-2.050
H26	2.770	4.856	-2.137
H27	1.094	5.961	-0.446

SMILES: CC(=O)C[C@@H](O)/C=C\C(=O)c1cccs1